Geometry (computed, gas phase, Å, at the energy minimum)

52
C20H30N2
C 0.17 -0.12 -1.48
H 2.36 -1.16 1.39
C 1.94 -0.20 1.09
H 1.62 -5.11 1.76
H 2.17 2.94 2.62
H -1.35 -0.52 2.15
H 0.05 -0.04 3.10
C 0.58 2.52 1.23
H -0.41 4.22 -4.22
H -0.84 -2.68 2.88
C -2.63 1.86 -2.12
C -3.00 3.19 -2.29
C 0.53 -5.09 1.86
H -1.84 -0.64 -2.06
N 0.48 -2.72 1.20
N 0.42 1.92 -0.09
H -0.72 -0.52 -3.40
H 2.37 0.04 0.12
H 3.44 0.80 2.23
C 0.05 -2.16 2.51
H 2.67 2.66 0.95
H -0.16 2.14 1.95
H 0.14 -6.07 1.61
H -1.16 -4.04 1.02
H 0.83 -2.29 3.25
C 2.35 0.86 2.10
C -1.46 1.36 -2.70
H 0.13 -2.30 -1.85
H -0.13 2.52 -0.69
H -3.91 3.56 -1.83
H -1.05 -1.72 0.17
H 1.01 0.42 -1.92
C -0.06 -4.04 0.93
H -3.25 1.20 -1.54
C 0.06 -1.71 0.25
C 0.58 -1.59 -1.16
C -1.04 3.56 -3.63
C -0.68 2.23 -3.46
H 0.23 1.86 -3.92
C 2.00 2.31 1.74
H 0.18 -4.28 -0.10
C -0.27 -0.66 2.27
C -0.15 0.58 -0.11
H -2.48 5.08 -3.17
H 0.29 -4.88 2.90
H 0.40 3.59 1.14
C 0.42 -0.39 0.93
H -1.25 0.60 0.02
H 1.93 0.62 3.08
C -2.20 4.05 -3.04
C -1.01 -0.05 -2.46
H 1.66 -1.72 -1.19
SMILES: CCN1CC[C@]23CCCCN[C@H]2[C@H](Cc2ccccc2)C[C@@H]13

52
C20H30N2
C 5.03 -1.10 0.73
H 2.12 0.65 -2.20
H -3.37 -1.24 0.95
C 0.76 0.18 -0.61
H -1.31 -4.29 2.90
C 3.23 -1.70 -1.29
H 5.78 -3.10 0.45
H -0.17 4.42 -1.65
H -0.63 1.02 -2.06
H -1.26 0.25 2.04
C 3.19 -0.44 -0.70
H -0.66 -4.15 1.26
C -0.77 3.51 -1.55
C 4.16 -2.65 -0.88
H -0.93 3.12 -2.55
H 0.13 2.77 0.14
C -1.41 -3.77 1.95
N -1.26 -1.53 0.90
H 0.51 -0.81 -1.01
H -2.40 -3.99 1.55
C -2.11 3.88 -0.92
C -2.56 -1.53 0.25
H -1.80 -0.89 -1.65
H -2.60 4.60 -1.58
C -3.03 2.69 -0.66
C 5.06 -2.36 0.13
H 2.41 1.55 -0.73
H 2.53 -1.94 -2.08
C 4.10 -0.15 0.31
H 4.09 0.82 0.78
H 1.19 -0.75 1.34
H -3.32 1.24 0.91
H 0.94 1.00 1.39
H -0.24 -2.09 2.61
H -1.98 2.32 1.17
H -1.93 4.40 0.03
H -3.21 2.16 -1.60
H -3.32 -0.09 -1.22
C -2.37 -0.47 -0.82
C -1.56 0.63 -0.11
C -2.49 1.73 0.40
C 0.61 0.07 0.91
H -4.00 3.08 -0.33
H -1.98 -1.89 2.85
C -0.38 1.14 -1.00
C -0.89 -0.13 1.07
C -1.22 -2.27 2.15
H 4.18 -3.63 -1.36
H -2.81 -2.51 -0.16
C 2.15 0.57 -1.11
N 0.03 2.52 -0.84
H 5.73 -0.86 1.51
SMILES: CCN1CC[C@]23CCCCN[C@H]2[C@@H](Cc2ccccc2)C[C@H]13